**Geometry, calculated (gas phase, Å, at the energy minimum)**

O=C(Cc1ncco1)[C@@H]1CNCC[C@@]2([N+](=O)[O-])CCCN[C@H]12, C14H20N4O4:

Rotational constants (GHz): 0.518, 0.195, 0.180

42
C14H20N4O4
C -0.134 -2.341 1.107
H 1.039 1.344 0.023
H -0.320 0.406 1.726
H -2.202 1.640 2.148
C -3.301 -0.080 1.449
H 2.771 0.251 0.971
H -0.304 1.454 -2.135
H 4.484 3.150 -2.296
H -3.320 1.998 0.840
H 0.233 -2.115 3.228
C -0.547 0.162 0.686
C 1.935 -0.438 0.870
N 1.469 -0.784 2.210
C 0.841 0.271 0.026
H -3.838 -0.379 0.544
C 0.791 -2.078 2.290
O 1.278 -1.286 -1.752
H 2.299 -1.308 0.318
O -1.671 -1.006 -1.513
H -2.783 -2.141 1.906
N -1.496 1.179 0.255
H 2.247 -0.772 2.853
O -2.437 -2.738 -0.481
C 0.538 0.849 -2.475
C -2.298 -1.169 1.826
C -1.160 -1.247 0.806
C 3.526 2.828 -2.659
H -0.670 -3.273 1.288
H 0.469 -2.489 0.210
H -1.842 -0.939 2.791
N -1.808 -1.695 -0.509
C -2.606 1.261 1.206
H 3.044 3.926 -4.549
H -1.865 0.935 -0.655
C 2.856 3.228 -3.757
C 1.706 1.738 -2.716
H -4.048 0.024 2.238
H 0.263 0.334 -3.393
C 0.908 -0.182 -1.422
O 1.677 2.533 -3.810
N 2.771 1.863 -1.995
H 1.503 -2.914 2.304

O=C(Cc1ncco1)[C@@H]1CNCC[C@]2([N+](=O)[O-])CCCN[C@H]12, C14H20N4O4:

Rotational constants (GHz): 0.404, 0.271, 0.249

42
C14H20N4O4
H -0.419 2.571 1.130
O 0.293 -1.883 1.492
C -1.299 -0.553 0.363
H -0.528 -0.349 -2.816
H 2.409 1.908 3.445
C -1.162 2.352 0.349
N -0.608 1.491 -0.688
C 3.044 0.652 0.636
H 1.340 -1.265 -0.589
O 1.769 1.216 -2.569
H 3.812 1.398 -1.192
C 0.138 -1.077 -2.356
C -2.361 1.659 0.975
H 0.100 1.978 -1.218
N 2.814 1.718 1.330
C -2.303 -0.897 -0.735
C -0.072 0.255 -0.131
C 3.244 0.546 -0.831
H 3.789 -0.374 -1.051
H -3.285 -1.053 -0.286
H -2.828 -0.274 1.854
H -2.744 2.248 1.808
O 3.018 -0.496 1.352
C -1.991 -2.106 -1.627
H -0.102 -2.861 -1.386
H 0.897 -1.315 -3.103
C 2.616 1.247 2.624
H -1.460 3.295 -0.106
C -1.965 0.275 1.477
N -0.856 -1.816 1.077
H 2.657 -0.868 3.369
H -1.246 0.380 2.296
C 2.734 -0.098 2.626
H -2.296 -3.022 -1.128
H -2.614 -2.009 -2.520
C 1.927 0.504 -1.602
H -3.157 1.576 0.235
O -1.705 -2.676 1.254
N -0.608 -2.280 -2.038
H 0.526 0.460 0.767
H -2.366 0.001 -1.346
C 0.847 -0.461 -1.141

O=C(Cc1nccs1)N[C@@H]1CC[C@H]2COCC[C@@H]2C1, C14H20N2O2S:

Rotational constants (GHz): 0.979, 0.130, 0.121

39
C14H20N2O2S
C 3.551 2.043 0.214
C 2.411 1.043 0.128
H 0.978 2.305 1.076
C 1.721 1.073 -1.229
C 3.301 2.318 2.523
H 1.459 1.630 3.390
N -2.628 -3.042 -1.469
C 1.409 1.308 1.250
H 1.338 2.082 -1.414
C -0.421 0.317 -0.149
H 3.890 2.299 3.437
H 0.045 0.142 -2.240
O 4.197 2.000 1.472
H 0.962 -0.940 -1.197
H -0.455 0.491 1.990
H -0.885 1.299 -0.273
C -3.663 -2.360 -1.057
C -2.697 -0.435 0.326
C -4.121 -3.397 -3.200
H 0.683 -0.713 1.378
H 2.437 0.856 -2.024
H 4.318 1.830 -0.531
H 3.165 3.056 0.029
S -5.008 -2.398 -2.133
H -3.500 -2.264 1.049
H -4.540 -3.758 -4.123
C -3.703 -1.584 0.220
C -2.883 -3.630 -2.683
H 2.836 0.044 0.286
O -2.996 0.593 0.912
C 0.278 0.291 1.207
C 2.140 1.341 2.586
H -1.333 -1.553 -0.675
C 0.566 0.077 -1.283
H 2.920 3.338 2.379
H 2.523 0.344 2.818
H -2.119 -4.231 -3.149
H -4.685 -1.149 0.381
N -1.489 -0.663 -0.222